## Tautomeric equilibria, computed (isolated molecules, 298.15 K, machine-learned potential, ±1.5 kJ/mol)

tautomer A: tautomer B; ΔH (A to B) (kJ/mol); ΔG (A to B) (kJ/mol)
NNc1[nH]cnc1N: NNc1nc[nH]c1N; 0; 0
NN=c1nccc[nH]1: NNc1ncccn1; -62; -61
NN=c1nco[nH]1: NNc1ncon1; -76; -76
NNc1nnn[nH]1: NNc1nn[nH]n1; -3; -4
NN=c1[nH]nn[nH]1: NNc1nn[nH]n1; -40; -38
NN=c1nn[nH][nH]1: NNc1nn[nH]n1; -104; -105
N=NC1=NNNN1: NNc1nn[nH]n1; -192; -193
NN=c1[nH]nc(O)o1: NNc1nnc(O)o1; -21; -21
NN=c1[nH][nH]c(=O)o1: NNc1nnc(O)o1; 20; 20
NNc1n[nH]c(=O)o1: NNc1nnc(O)o1; 62; 64
NN=c1nc[nH][nH]1: NNc1nnc[nH]1; -58; -59
NNc1ncn[nH]1: NNc1nnc[nH]1; 28; 28
NN=c1[nH]cn[nH]1: NNc1nnc[nH]1; -16; -13
NNc1nc[nH]n1: NNc1nnc[nH]1; 28; 28
NN=C1NN=CCC1=S: NNc1nnccc1S; -50; -52
NN=c1[nH][nH]ccc1=S: NNc1nnccc1S; -80; -83
NNC1=NN=CCC1=S: NNc1nnccc1S; -85; -83
N=NC1=C(S)CC=NN1: NNc1nnccc1S; -71; -72
N=NC1=NNN(C=O)N1: NNc1nnn(C=O)n1; -172; -174
NN=c1nnn(C=O)[nH]1: NNc1nnn(C=O)n1; -87; -86
N=NC1=NN(C=O)NN1: NNc1nnn(C=O)n1; -188; -188
N=NC1=NNNS1: NNc1nnns1; -171; -172
NN=c1[nH]nns1: NNc1nnns1; -29; -26
NN=c1nn[nH]s1: NNc1nnns1; -60; -59
N=NC1=NNON1: NNc1nnon1; -203; -203
N=NC1=NONN1: NNc1nnon1; -172; -172
NN=c1nno[nH]1: NNc1nnon1; -90; -89
NNc1nc(=O)o[nH]1: NNc1noc(O)n1; -2; -1
NN=c1nc(O)o[nH]1: NNc1noc(O)n1; -63; -63
NNc1noc(=O)[nH]1: NNc1noc(O)n1; 25; 26
NN=c1[nH]oc(=O)[nH]1: NNc1noc(O)n1; -2; -1
N=NC1=C(N)NON1: NNc1nonc1N; -178; -177
N=NC1NONC1=N: NNc1nonc1N; -168; -166
N=c1[nH]o[nH]c1=NN: NNc1nonc1N; -122; -121
N=NC1NON=C1N: NNc1nonc1N; -115; -114